**Calculated conformers (gas phase, atoms numbered as in the SMILES, hydrogens last, machine-learned potential, ±0.4 kJ/mol)**

O=C(O)[C@@H]1CC[C@@H]1CO

conformer: shape | energy above the lowest (kJ/mol)
1: O1-C2-O3-H10 0°; O1-C2-C4-C5 42°; C6-C7-C8-O9 -41°; C7-C8-O9-H19 -73°; hydrogen bond O9-H···O1 1.95 Å | 0.0
2: O1-C2-O3-H10 0°; O1-C2-C4-C5 122°; C6-C7-C8-O9 177°; C7-C8-O9-H19 66°; hydrogen bond O9-H···O1 1.92 Å | 1.7
3: O1-C2-O3-H10 0°; O1-C2-C4-C5 175°; C6-C7-C8-O9 -173°; C7-C8-O9-H19 71°; hydrogen bond O9-H···O1 2.08 Å | 3.8
4: O1-C2-O3-H10 3°; O1-C2-C4-C5 26°; C6-C7-C8-O9 -173°; C7-C8-O9-H19 159° | 7.4
5: O1-C2-O3-H10 0°; O1-C2-C4-C5 151°; C6-C7-C8-O9 -51°; C7-C8-O9-H19 -166° | 9.1

19
O=C(O)[C@@H]1CC[C@@H]1CO conformer 1, 0.0 kJ/mol
O 0.2415 0.5315 -2.1790
C 1.0776 0.1045 -1.4147
O 2.3908 0.1995 -1.6866
C 0.8020 -0.5517 -0.1005
C -0.3717 -1.5540 -0.0216
C -0.7619 -0.9520 1.3446
C 0.0981 0.2920 1.0165
C -0.7081 1.4985 0.5652
O -1.7655 1.1942 -0.3205
H 2.4612 0.6490 -2.5392
H 1.7250 -0.9795 0.2823
H -0.1031 -2.6068 -0.0569
H -1.1203 -1.3373 -0.7790
H -0.3558 -1.5203 2.1788
H -1.8203 -0.7662 1.5053
H 0.7829 0.6193 1.7992
H -0.0398 2.2500 0.1305
H -1.1690 1.9429 1.4478
H -1.3637 0.9864 -1.1723

19
O=C(O)[C@@H]1CC[C@@H]1CO conformer 2, 1.7 kJ/mol
O 1.3072 1.6138 1.1954
C 0.5012 1.6965 0.2988
O -0.1587 2.8425 0.0494
C 0.0917 0.6234 -0.6579
C -1.4107 0.2540 -0.7109
C -0.9824 -1.2066 -0.9647
C 0.4317 -0.8737 -0.4238
C 0.6008 -1.3241 1.0163
O 1.8904 -1.0951 1.5333
H 0.1558 3.4857 0.6976
H 0.4233 0.9368 -1.6491
H -1.8835 0.3756 0.2620
H -2.0130 0.7541 -1.4633
H -0.9693 -1.4474 -2.0256
H -1.5291 -1.9815 -0.4303
H 1.2726 -1.2485 -1.0040
H 0.4439 -2.4028 1.0504
H -0.1693 -0.8650 1.6498
H 1.9972 -0.1379 1.5767

19
O=C(O)[C@@H]1CC[C@@H]1CO conformer 3, 3.8 kJ/mol
O 2.1428 0.9664 0.6107
C 1.5882 -0.0685 0.3191
O 2.1248 -0.9329 -0.5591
C 0.2539 -0.4775 0.8669
C -0.3712 -1.7742 0.3100
C -1.1777 -0.9276 -0.6978
C -0.9163 0.3112 0.1861
C -0.6277 1.6365 -0.4794
O -0.2453 2.6327 0.4463
H 2.9587 -0.5380 -0.8461
H 0.3157 -0.3696 1.9473
H -1.0183 -2.2281 1.0572
H 0.3086 -2.5226 -0.0847
H -2.2125 -1.2046 -0.8814
H -0.6542 -0.8440 -1.6505
H -1.7086 0.4432 0.9224
H -1.5314 1.9949 -0.9726
H 0.1362 1.5081 -1.2556
H 0.6342 2.3947 0.7609

19
O=C(O)[C@@H]1CC[C@@H]1CO conformer 4, 7.4 kJ/mol
O 1.4335 -1.0761 -1.4438
C 1.6046 -0.1763 -0.6589
O 2.5491 0.7669 -0.8344
C 0.8162 0.0336 0.5960
C 0.1606 -1.2048 1.2371
C -1.1137 -0.3693 1.4867
C -0.6096 0.6565 0.4462
C -1.2360 0.4516 -0.9094
O -0.5937 1.3316 -1.8224
H 2.9617 0.5793 -1.6866
H 1.4044 0.6111 1.3048
H 0.6640 -1.6321 2.1002
H 0.0050 -1.9793 0.4894
H -1.1433 0.0510 2.4894
H -2.0702 -0.8445 1.2739
H -0.6750 1.7090 0.7148
H -2.3054 0.6743 -0.8442
H -1.1170 -0.5876 -1.2272
H -0.7354 1.0047 -2.7115

O=C(O)[C@@H]1CC[C@@H]1OC(F)(F)F

1: O1-C2-O3-H13 2°; O1-C2-C4-C5 11°; C6-C7-O8-C9 157°; C7-O8-C9-F10 52° | 0.0
2: O1-C2-O3-H13 -2°; O1-C2-C4-C5 -155°; C6-C7-O8-C9 159°; C7-O8-C9-F10 -68° | 5.7
3: O1-C2-O3-H13 2°; O1-C2-C4-C5 -6°; C6-C7-O8-C9 97°; C7-O8-C9-F10 -177° | 6.7
4: O1-C2-O3-H13 -1°; O1-C2-C4-C5 174°; C6-C7-O8-C9 98°; C7-O8-C9-F10 -56° | 11.5
5: O1-C2-O3-H13 175°; O1-C2-C4-C5 0°; C6-C7-O8-C9 161°; C7-O8-C9-F10 -63° | 15.2

19
O=C(O)[C@@H]1CC[C@@H]1OC(F)(F)F conformer 1, 0.0 kJ/mol
O 1.7904 -0.1292 1.7772
C 1.0028 -0.8159 1.1804
O 0.2405 -1.7467 1.7808
C 0.7168 -0.7411 -0.2934
C 1.7418 0.1360 -1.0462
C 0.8175 1.3575 -0.8262
C -0.3220 0.3715 -0.5997
O -1.2358 0.7376 0.4325
C -2.4510 0.1793 0.3411
F -2.3982 -1.1504 0.2188
F -3.1320 0.4774 1.4305
F -3.1361 0.6299 -0.7175
H 0.4450 -1.7009 2.7237
H 0.4794 -1.7302 -0.6735
H 1.8114 -0.1503 -2.0925
H 2.7295 0.1895 -0.6013
H 1.0670 1.8578 0.1063
H 0.6985 2.0820 -1.6259
H -0.8657 0.1462 -1.5150

19
O=C(O)[C@@H]1CC[C@@H]1OC(F)(F)F conformer 2, 5.7 kJ/mol
O -0.5067 -2.5111 -0.8500
C -0.8141 -1.3505 -0.8022
O -1.1555 -0.6435 -1.9006
C -0.8353 -0.5311 0.4565
C -1.7941 0.6886 0.4590
C -0.6173 1.5972 0.0308
C 0.3269 0.4988 0.5079
O 1.4505 0.2768 -0.3414
C 2.4912 -0.3400 0.2392
F 3.0756 0.4248 1.1706
F 3.3855 -0.6133 -0.6906
F 2.1390 -1.4761 0.8459
H -1.0569 -1.2478 -2.6470
H -0.8837 -1.2241 1.2901
H -2.6427 0.6368 -0.2146
H -2.1389 0.9033 1.4672
H -0.5677 1.6892 -1.0504
H -0.5154 2.5728 0.4965
H 0.6598 0.6493 1.5331

19
O=C(O)[C@@H]1CC[C@@H]1OC(F)(F)F conformer 3, 6.7 kJ/mol
O -1.2984 0.6477 2.4294
C -1.3108 -0.1766 1.5565
O -2.4444 -0.6589 1.0098
C -0.1017 -0.8047 0.9328
C 1.2903 -0.2805 1.3231
C 1.6902 -0.3725 -0.1688
C 0.1967 -0.4325 -0.5347
O -0.3530 0.8736 -0.7738
C -0.4054 1.2439 -2.0583
F -0.8667 2.4785 -2.1176
F 0.7935 1.2103 -2.6544
F -1.2096 0.4598 -2.7845
H -3.1744 -0.1944 1.4379
H -0.1832 -1.8879 1.0151
H 1.2269 0.7466 1.6724
H 1.8579 -0.8722 2.0345
H 2.1790 -1.3149 -0.4091
H 2.2517 0.4500 -0.6001
H -0.1386 -1.1155 -1.3101

19
O=C(O)[C@@H]1CC[C@@H]1OC(F)(F)F conformer 4, 11.5 kJ/mol
O -1.0884 -2.5304 -0.6519
C -0.7331 -1.8943 0.3043
O -1.4239 -1.8503 1.4572
C 0.5179 -1.0661 0.3359
C 0.8896 -0.1532 1.5222
C 1.3711 0.8932 0.4896
C 0.5261 0.1754 -0.5768
O -0.8164 0.6883 -0.6149
C -1.0496 1.6042 -1.5621
F -0.2113 2.6471 -1.4865
F -2.2829 2.0499 -1.4154
F -0.9250 1.1086 -2.7962
H -2.2083 -2.3975 1.3201
H 1.3470 -1.7117 0.0495
H 0.0020 0.1799 2.0517
H 1.6162 -0.5369 2.2318
H 1.1330 1.9374 0.6645
H 2.4312 0.7898 0.2660
H 0.9047 0.0667 -1.5890